Computed bonds broken and formed (gas phase, 298.15 K, bond dissociation enthalpies in kJ/mol, machine-learned potential, ±2 kJ/mol):

C#CC(C=C)OC(C)=O + [H][H] -> C=C + C#CCOC(C)=O: ΔH -25.8 kJ/mol
  broken: C-C in C#CC(C=C)OC(C)=O 366.6, H-H in [H][H] 435.4
  formed: C-H in C=C 462.1, C-H in C#CCOC(C)=O 365.7

C#CCC(=O)OCC=C + CCl -> C#CCC(=O)OC(C)C=C + Cl: ΔH -46.4 kJ/mol
  broken: C-H in C#CCC(=O)OCC=C 350.1, C-Cl in CCl 349.7
  formed: C-C in C#CCC(=O)OC(C)C=C 315.1, H-Cl in Cl 431.1

C=CC(C=C)OC(C)=O + C -> COC(C)=O + C=CCC=C: ΔH 25.1 kJ/mol
  broken: O-C in C=CC(C=C)OC(C)=O 267.3, C-H in C 438.0
  formed: O-C in COC(C)=O 364.8, C-H in C=CCC=C 315.4

C=CC(CC)OC(C)=O + ClCl -> CCCl + C=CC(Cl)OC(C)=O: ΔH -86.3 kJ/mol
  broken: C-C in C=CC(CC)OC(C)=O 310.2, Cl-Cl in ClCl 242.0
  formed: C-Cl in CCCl 354.2, C-Cl in C=CC(Cl)OC(C)=O 284.3